Isomers, computed (gas phase, 298.15 K)

C8H13NO (±0.8 kJ/mol)

isomer,relative enthalpy (kJ/mol)
C/C=C\[C@H]1C[C@H]1NC(C)=O,4.5
C/C=C\[C@H]1C[C@@H]1NC(C)=O,3.1
C/C=C/[C@H]1C[C@H]1NC(C)=O,0.1
C/C=C/[C@H]1C[C@@H]1NC(C)=O,0.0

C8H10BNO3S (±3 kJ/mol)

isomer,relative enthalpy (kJ/mol)
C[S@](=O)CBc1ccc([N+](=O)[O-])cc1,606.9
OB(O)COC(=S)Cc1ccncc1,0.0